## Computed enthalpies of isomers (gas phase, 298.15 K)

### C13H16O3 (±3 kJ/mol)

isomer	ΔH relative to the lowest isomer listed (kJ/mol)
CC(=O)Oc1ccc(C(C)C)cc1C(C)=O	0
COc1ccc(CC(=O)CCC(C)=O)cc1	76
COc1ccc([C@@H]2CC[C@@H](CO)C2=O)cc1	91
C=C(C)CC(=O)C[C@@H](O)Oc1ccccc1	106
C=C(CCO)CO/C=C\Oc1ccccc1	263
C#CC(Cc1ccc(OC)cc1)(OC)OC	345

### C9H10BrFN2O (±3 kJ/mol)

isomer	ΔH relative to the lowest isomer listed (kJ/mol)
N[C@@H](C(=O)NCBr)c1ccc(F)cc1	0
C=Cc1c(Br)nc(OCF)nc1CC	102

### C16H18O (±1.1 kJ/mol)

isomer	ΔH relative to the lowest isomer listed (kJ/mol)
C=C/C=C(\Cc1ccccc1)C(=O)C1CCC1	0
C=C/C=C(/Cc1ccccc1)C(=O)C1CCC1	11

### C7H9NOS (±0.8 kJ/mol)

isomer	ΔH relative to the lowest isomer listed (kJ/mol)
C[S@@](=O)/C=C(/C#N)C1CC1	0
C[S@@](=O)/C=C(\C#N)C1CC1	6

### C12H23NO3 (±1.1 kJ/mol)

isomer	ΔH relative to the lowest isomer listed (kJ/mol)
C[C@@H]1CCCOC[C@H]2C[C@@H](O)OCN[C@@]21C	0
C[C@@H]1CCCOC[C@@H]2C[C@H](O)OCN[C@]21C	14
C[C@@H]1CCCOC[C@@H]2C[C@@H](O)OCN[C@@]21C	15
C[C@@H]1CCCOC[C@@H]2C[C@H](O)OCN[C@@]21C	30

### C10H7N7O (±1.2 kJ/mol)

isomer	ΔH relative to the lowest isomer listed (kJ/mol)
C=C/C(=N\O)c1ncncc1C#Cn1ncnn1	0
C=C/C(=N/O)c1ncncc1C#Cn1ncnn1	0

### C13H15N (±3 kJ/mol)

isomer	ΔH relative to the lowest isomer listed (kJ/mol)
C=C[C@@H]1C=CCC[C@H]1c1ccncc1	0
Nc1ccc([C@@H]2C=C2C2CCC2)cc1	185

### C17H15F3N2 (±1.3 kJ/mol)

isomer	ΔH relative to the lowest isomer listed (kJ/mol)
FC(F)(F)c1cccc2c1CCC[C@@H]2/C=N/c1cccnc1	0
FC(F)(F)c1cccc2c1CCC[C@@H]2/C=N\c1cccnc1	9